**Geometry and vibrations of C#CCOC(=O)OCCOC, C7H10O4, computed (gas phase, Å, at the energy minimum)**

21
C#CCOC(=O)OCCOC C7H10O4
C -2.7051 -1.9061 -0.6027
H -2.7709 -2.7022 -1.3377
O 0.2167 0.9861 -1.2572
H -2.9069 0.6627 -0.0534
H 2.8763 -2.3032 2.6371
C -1.9222 0.2679 -0.3361
O -2.0602 -0.8168 -1.2201
C 3.1944 0.7306 0.4987
H 4.1614 0.7370 0.0051
H -3.7129 -1.6339 -0.2740
H -2.1381 -2.2597 0.2635
H -1.1819 2.2730 -0.4371
C 2.9668 -1.4379 2.0289
H -1.5557 1.5338 -2.0190
O 0.7002 1.5206 0.8863
H -1.4054 -0.0364 0.5799
C -1.1505 1.3598 -1.0269
C 1.0119 1.1164 -0.2030
O 2.2395 0.7299 -0.5687
H 3.0794 1.6329 1.0945
C 3.0630 -0.4543 1.3418

Harmonic vibrations (cm^-1): 29, 42, 68, 85, 92, 138, 207, 228, 238, 281, 314, 333, 382, 466, 547, 622, 643, 688, 700, 807, 863, 904, 934, 966, 1045, 1059, 1065, 1136, 1164, 1182, 1193, 1242, 1279, 1308, 1320, 1341, 1402, 1422, 1444, 1482, 1483, 1488, 1501, 1510, 1524, 1802, 2185, 2983, 2996, 3040, 3053, 3092, 3092, 3145, 3149, 3159, 3464
Zero-point energy: 104.8 kcal/mol
Entropy at 298.15 K (vibrations below 60 cm^-1 counted as 60): 461.8 J/(mol K)
Rotational constants (GHz): 1.725, 0.588, 0.490